**Computed geometry (isolated molecules, Å, at the energy minimum)**

N#Cc1ccc(C(=O)C(=O)c2cccs2)cc1, C13H7NO2S:

Rotational constants (GHz): 1.303, 0.182, 0.172

24
C13H7NO2S
C 1.654 -0.654 0.050
C -1.360 2.048 1.023
H 1.423 -3.098 -2.947
C -2.641 1.541 0.976
C 2.461 -2.585 -1.136
S -1.197 3.251 2.242
N 4.131 -4.560 -1.334
C 2.549 -1.709 -0.055
O -1.300 0.661 -1.592
C 0.581 -1.364 -1.999
C -0.360 0.595 -0.828
C -2.831 3.078 2.688
C 0.666 -0.480 -0.920
C 3.387 -3.677 -1.245
O 0.897 2.217 0.366
C -0.190 1.683 0.237
H -3.237 3.681 3.483
C -3.487 2.137 1.937
H -4.528 1.888 2.067
H 1.735 0.034 0.877
C 1.477 -2.412 -2.114
H -0.195 -1.213 -2.735
H 3.316 -1.854 0.692
H -2.950 0.791 0.267

N#Cc1ccc(C(=O)C=O)cc1, C9H5NO2:

Rotational constants (GHz): 2.612, 0.501, 0.423

17
C9H5NO2
H -2.465 0.459 -1.115
N -2.414 -2.247 -3.292
C -0.989 -1.052 -1.486
C -0.727 0.724 0.118
C 1.034 -0.907 -0.200
C 0.276 -1.551 -1.159
C 0.924 1.959 2.410
H 2.017 -1.268 0.064
O -0.228 2.246 2.604
C -1.488 0.085 -0.851
H 1.759 2.423 2.958
C 0.538 0.230 0.447
H -1.117 1.596 0.617
C 1.422 0.879 1.448
H 0.649 -2.432 -1.660
O 2.589 0.569 1.583
C -1.778 -1.713 -2.485

NC(=O)C(=O)B(O)O, C2H4BNO4:

Rotational constants (GHz): 3.480, 1.625, 1.108

12
C2H4BNO4
H -0.861 0.448 2.363
C 0.152 0.483 0.074
H 0.144 -1.458 -1.592
B 0.739 0.339 -1.430
H -1.504 -1.175 2.472
O 0.270 1.521 0.703
H 1.370 2.145 -1.321
N -1.024 -0.458 1.961
O -0.690 -1.760 0.121
C -0.569 -0.703 0.727
O 1.361 1.418 -1.950
O 0.612 -0.799 -2.128

NC(=O)C(=O)C(=O)Br, C3H2BrNO3:

Rotational constants (GHz): 2.385, 0.859, 0.820

10
C3H2BrNO3
C -1.446 0.378 -1.121
C 0.299 -0.611 0.472
H 1.704 0.576 1.339
H 1.797 -1.117 1.752
C -0.253 0.643 -0.204
O -0.238 -1.679 0.270
O 0.182 1.750 -0.037
O -2.581 0.469 -0.818
Br -0.825 -0.044 -2.908
N 1.361 -0.364 1.254

NC(=O)C(=O)C(=O)C(=O)O, C4H3NO5:

Rotational constants (GHz): 2.251, 0.997, 0.901

13
C4H3NO5
O -0.859 -0.587 1.791
C 1.902 0.317 -0.028
O 0.584 2.005 1.030
O 1.984 -0.843 -0.317
C -1.194 -0.402 -0.597
H 2.539 2.060 0.153
C -0.520 -0.120 0.736
N -2.130 -1.358 -0.555
C 0.636 0.876 0.613
H -2.628 -1.605 -1.390
H -2.331 -1.815 0.316
O 2.866 1.214 -0.191
O -0.849 0.257 -1.560

NC(=O)C(=O)C(=O)C1CCC1, C7H9NO3:

Rotational constants (GHz): 2.187, 0.727, 0.664

20
C7H9NO3
H -0.895 -2.694 -0.836
O -0.214 1.979 -1.835
H 2.292 -1.117 0.404
C -0.511 1.494 -0.768
H -0.775 3.974 -0.731
N -0.870 3.655 0.217
H -0.923 4.312 0.973
O -1.879 -0.360 -0.392
O -0.677 1.832 1.584
H 1.013 -0.581 -1.635
C 0.488 -2.274 0.904
C 0.446 -0.900 -0.761
H -0.395 -2.091 1.512
H 1.069 -3.078 1.346
C -0.742 -0.009 -0.608
H 1.100 -0.126 1.279
C -0.712 2.348 0.485
C 0.121 -2.395 -0.591
H 0.832 -3.010 -1.139
C 1.233 -0.958 0.590